Computed reaction enthalpies from bond strengths (isolated molecules, 298.15 K, bond dissociation enthalpies in kJ/mol, machine-learned potential, ±2 kJ/mol)

COCC(=O)N(C)CN + hydrogen chloride, Cl -> NCl + COCC(=O)N(C)C: ΔH 129.1 kJ/mol
  broken: N-C in COCC(=O)N(C)CN 343.0, Cl-H in hydrogen chloride, Cl 431.1
  formed: N-Cl in NCl 256.4, C-H in COCC(=O)N(C)C 388.6